Computed tautomeric equilibria (isolated molecules, 298.15 K, from a machine-learned potential, ±2 kJ/mol)

tautomer A: tautomer B, ΔH (A to B) (kJ/mol), ΔG (A to B) (kJ/mol), B at equilibrium (%)
CS(=O)(=O)COC(O)=NCC#N: CS(=O)(=O)COC(=O)NCC#N, -73.8, -74.2, >99
CS(=O)(=O)COC(O)=NCC(=O)O: CS(=O)(=O)COC(=O)NCC(=O)O, -83.1, -84.4, >99
CS(=O)(=O)COC(O)=NC=C(O)O: CS(=O)(=O)COC(=O)NCC(=O)O, -162.6, -164.1, >99
CS(=O)(=O)COC(=O)NC=C(O)O: CS(=O)(=O)COC(=O)NCC(=O)O, -92.4, -94.6, >99